# Calculated vibrations (gas phase, harmonic)

## CO/C(Cc1ccc(OC)cc1)=N/CO, C11H15NO3

Harmonic vibrations (cm^-1): 6, 32, 48, 67, 90, 134, 168, 178, 191, 204, 241, 258, 276, 292, 347, 360, 418, 426, 451, 504, 525, 535, 606, 646, 693, 727, 784, 822, 839, 855, 878, 933, 959, 982, 1031, 1039, 1067, 1082, 1086, 1122, 1128, 1183, 1185, 1191, 1197, 1214, 1225, 1230, 1253, 1278, 1301, 1338, 1345, 1361, 1375, 1445, 1454, 1476, 1480, 1491, 1491, 1507, 1510, 1518, 1521, 1555, 1630, 1666, 1735, 3002, 3022, 3056, 3057, 3062, 3090, 3114, 3135, 3158, 3169, 3171, 3176, 3206, 3221, 3833
Zero-point energy: 656 kJ/mol
Entropy at 298.15 K (vibrations below 60 cm^-1 counted as 60): 522.2 J/(mol K)
Rotational constants (GHz): 1.042, 0.298, 0.260

## CCOc1cnccc1C#COC, C10H11NO2

Harmonic vibrations (cm^-1): 27, 43, 64, 77, 120, 143, 151, 186, 215, 255, 316, 320, 354, 424, 426, 471, 546, 575, 596, 633, 710, 762, 823, 835, 848, 913, 944, 959, 977, 1074, 1096, 1099, 1148, 1180, 1189, 1208, 1222, 1260, 1277, 1312, 1332, 1368, 1404, 1434, 1451, 1479, 1493, 1499, 1508, 1510, 1528, 1544, 1596, 1636, 2340, 3018, 3053, 3055, 3062, 3135, 3139, 3140, 3181, 3181, 3199, 3210
Zero-point energy: 504 kJ/mol
Entropy at 298.15 K (vibrations below 60 cm^-1 counted as 60): 482.7 J/(mol K)
Rotational constants (GHz): 0.940, 0.558, 0.353

## c1ccc(C[C@@H]2N[C@@H]2Oc2ccccc2)cc1, C15H15NO

Harmonic vibrations (cm^-1): 22, 33, 39, 52, 93, 120, 172, 237, 269, 322, 356, 372, 411, 418, 461, 503, 518, 563, 613, 625, 628, 630, 700, 713, 757, 764, 814, 825, 830, 852, 864, 869, 900, 932, 952, 962, 977, 992, 997, 1007, 1016, 1019, 1040, 1041, 1051, 1052, 1097, 1104, 1147, 1164, 1170, 1173, 1192, 1200, 1225, 1231, 1252, 1277, 1292, 1323, 1330, 1342, 1358, 1366, 1403, 1483, 1487, 1490, 1494, 1532, 1534, 1632, 1640, 1653, 1655, 3057, 3113, 3134, 3145, 3169, 3178, 3184, 3188, 3191, 3195, 3203, 3206, 3212, 3225, 3517
Zero-point energy: 697 kJ/mol
Entropy at 298.15 K (vibrations below 60 cm^-1 counted as 60): 499.9 J/(mol K)
Rotational constants (GHz): 1.192, 0.217, 0.191